# Geometry, computed (gas phase, Å, at the energy minimum)

21
C8H10O3
C 0.96 0.98 0.57
H 1.99 1.32 0.46
C 0.86 -0.52 0.27
H 1.38 2.93 -1.71
H 0.61 1.25 1.57
H -0.24 -1.06 2.07
C -0.89 -2.47 0.51
H -0.50 -2.87 -0.41
C 0.59 2.95 -0.94
H -1.84 -0.78 -0.57
H -1.18 -3.19 1.26
O 0.21 0.70 -1.64
O 0.79 -1.43 -2.00
C -0.30 -1.18 0.99
H -0.96 1.66 -0.22
H -2.51 -1.06 1.09
C 0.09 1.59 -0.52
C -1.69 -1.20 0.42
C 0.64 -0.53 -1.23
O 0.20 3.97 -0.44
H 1.78 -1.05 0.49

Structure: O=C[C@@H]1C[C@@H](C2CC2)C(=O)O1

21
C8H10O3
O 0.17 1.26 -1.90
C -0.45 0.15 1.47
C 0.33 0.20 0.20
O 0.01 2.61 -0.12
H 0.94 -1.29 2.42
C 0.15 1.51 -0.56
H 0.45 -1.80 -0.74
C 0.37 -0.14 -2.15
H 1.11 1.21 2.63
H -0.71 -1.25 3.18
H -1.41 0.05 -3.45
O -0.21 -1.48 -4.03
C 0.03 -0.74 2.59
H 1.42 -0.32 -2.39
H -1.52 0.25 1.35
H -0.54 1.26 3.39
C -0.49 -0.55 -3.32
C 0.13 0.76 2.71
H 1.40 0.13 0.42
H -1.12 -0.99 -0.85
C -0.04 -0.84 -0.86

Structure: O=C[C@@H]1C[C@H](C2CC2)C(=O)O1